Conformers (computed, gas phase, atoms numbered as in the SMILES, hydrogens last, ±0.1 kcal/mol)

CS(=O)(=O)[C@@H]1CS[C@@H](O)[C@@H]1S(N)(=O)=O

conformer: shape | relative energy (kcal/mol)
1: C1-S2-C5-C6 179°; S7-C8-O9-H22 -44°; C8-C10-S11-N12 -84°; C10-S11-N12-H24 130°; hydrogen bond N12-H···O4 2.10 Å | 0.00
2: C1-S2-C5-C6 27°; S7-C8-O9-H22 -45°; C8-C10-S11-N12 144°; C10-S11-N12-H24 -77°; hydrogen bond N12-H···O4 2.01 Å | 0.28
3: C1-S2-C5-C6 -176°; S7-C8-O9-H22 -40°; C8-C10-S11-N12 164°; C10-S11-N12-H24 -135°; hydrogen bond N12-H···O3 2.11 Å | 1.53
4: C1-S2-C5-C6 23°; S7-C8-O9-H22 -45°; C8-C10-S11-N12 137°; C10-S11-N12-H24 -153°; hydrogen bond N12-H···O4 2.09 Å | 1.68

CS(=O)(=O)[C@@H]1CS[C@@H](O)[C@H]1S(N)(=O)=O

1: C1-S2-C5-C6 80°; S7-C8-O9-H22 -56°; C8-C10-S11-N12 83°; C10-S11-N12-H24 69°; hydrogen bond N12-H···O4 2.10 Å | 0.00
2: C1-S2-C5-C6 78°; S7-C8-O9-H22 -167°; C8-C10-S11-N12 92°; C10-S11-N12-H24 -138°; hydrogen bond O9-H···O14 2.23 Å; hydrogen bond N12-H···O4 2.03 Å | 1.19
3: C1-S2-C5-C6 -154°; S7-C8-O9-H22 -57°; C8-C10-S11-N12 73°; C10-S11-N12-H24 -82° | 1.38
4: C1-S2-C5-C6 -160°; S7-C8-O9-H22 -48°; C8-C10-S11-N12 80°; C10-S11-N12-H24 -78°; hydrogen bond N12-H···O9 2.27 Å | 2.46
5: C1-S2-C5-C6 -169°; S7-C8-O9-H22 -26°; C8-C10-S11-N12 -24°; C10-S11-N12-H24 60°; hydrogen bond N12-H···O9 2.19 Å | 2.50

CS(=O)(=O)[C@@H]1CS[C@H](O)[C@@H]1S(N)(=O)=O

1: C1-S2-C5-C6 -67°; S7-C8-O9-H22 -46°; C8-C10-S11-N12 -59°; C10-S11-N12-H24 60°; hydrogen bond O9-H···O4 1.92 Å; hydrogen bond N12-H···O3 2.00 Å | 0.00
2: C1-S2-C5-C6 -154°; S7-C8-O9-H22 -61°; C8-C10-S11-N12 43°; C10-S11-N12-H24 138°; hydrogen bond O9-H···O3 1.84 Å | 1.74
3: C1-S2-C5-C6 179°; S7-C8-O9-H22 -79°; C8-C10-S11-N12 -85°; C10-S11-N12-H24 -92°; hydrogen bond O9-H···O14 1.84 Å; hydrogen bond N12-H···O4 2.07 Å | 3.52
4: C1-S2-C5-C6 68°; S7-C8-O9-H22 63°; C8-C10-S11-N12 171°; C10-S11-N12-H24 -136°; hydrogen bond N12-H···O4 2.07 Å | 3.69

C#CN1CCC(CC)CC1

conformer: shape; relative energy (kcal/mol)
1: C5-C6-C7-C8 -174°; 0.00
2: C5-C6-C7-C8 63°; 0.93
3: C5-C6-C7-C8 -169°; 5.89
4: C5-C6-C7-C8 59°; 6.31
5: C5-C6-C7-C8 -166°; 6.44

C#CBCBr

1: C2-B3-C4-Br5 94°; 0.00
2: C2-B3-C4-Br5 0°; 2.53
3: C2-B3-C4-Br5 -180°; 2.72

C=CCC[C@@H](F)C(=O)OC

conformer: shape | relative energy (kcal/mol)
1: C1-C2-C3-C4 -117°; C2-C3-C4-C5 66°; C3-C4-C5-F6 63°; C4-C5-C7-O8 66°; C5-C7-O9-C10 179° | 0.00
2: C1-C2-C3-C4 120°; C2-C3-C4-C5 -68°; C3-C4-C5-F6 -55°; C4-C5-C7-O8 53°; C5-C7-O9-C10 179° | 0.04
3: C1-C2-C3-C4 -115°; C2-C3-C4-C5 65°; C3-C4-C5-F6 62°; C4-C5-C7-O8 -106°; C5-C7-O9-C10 -179° | 0.10
4: C1-C2-C3-C4 -118°; C2-C3-C4-C5 -179°; C3-C4-C5-F6 -61°; C4-C5-C7-O8 60°; C5-C7-O9-C10 180° | 0.35
5: C1-C2-C3-C4 115°; C2-C3-C4-C5 174°; C3-C4-C5-F6 -63°; C4-C5-C7-O8 63°; C5-C7-O9-C10 179° | 0.40